# Calculated electron affinities of radicals (gas phase, 298.15 K, from a machine-learned potential, ±1.9 kJ/mol)

radical	anion	electron affinity (kJ/mol)
C[CH]C(=O)CB(O)O	C[CH-]C(=O)CB(O)O	210.4
CCC(=O)[CH]B(O)O	CCC(=O)[CH-]B(O)O	248.8
CCC(=O)CB([O])O	CCC(=O)CB([O-])O	329.4
C[CH]C(=O)CC#N	C[CH-]C(=O)CC#N	213.9
CCC(=O)[CH]C#N	CCC(=O)[CH-]C#N	274.1